Calculated conformers (gas phase, atoms numbered as in the SMILES, hydrogens last, ±0.4 kJ/mol):

**Fc1cscc1Cc1ccccc1**

conformer: shape, energy above the lowest (kJ/mol)
1: C5-C6-C7-C8 0°; C6-C7-C8-C9 -88°, 0.0
2: C5-C6-C7-C8 -93°; C6-C7-C8-C9 -80°, 3.5
3: C5-C6-C7-C8 -57°; C6-C7-C8-C9 106°, 5.2

**N#Cc1cscc1CN**

1: C6-C7-C8-N9 -114°; C7-C8-N9-H14 52°, 0.0
2: C6-C7-C8-N9 -109°; C7-C8-N9-H14 -170°, 5.6

**NC(=O)c1ccsc1**

1: H9-N1-C2-O3 158°; N1-C2-C4-C5 166°, 0.0
2: H9-N1-C2-O3 -10°; N1-C2-C4-C5 8°, 0.1